Enthalpies of isomers of C14H30N6O2SSi (calculated, gas phase, 298.15 K, ±1.4 kJ/mol):

isomer: enthalpy above the lowest of these (kJ/mol)
- CNN[C@H]1CCNC[C@@H]1OC[C@H](Oc1nncs1)[C@H](N)[Si](C)(C)C: 0
- CNN[C@H]1CCNC[C@H]1OC[C@H](Oc1nncs1)[C@@H](N)[Si](C)(C)C: 5
- CNN[C@H]1CCNC[C@H]1OC[C@@H](Oc1nncs1)[C@@H](N)[Si](C)(C)C: 9
- CNN[C@H]1CCNC[C@H]1OC[C@@H](Oc1nncs1)[C@H](N)[Si](C)(C)C: 12